Bird cut from diamond, C31H32, heated, 1.5 ps at each temperature, calculated

temperature (K): 300, 700, 1100, 1600, 2200
bonds left from before heating: 100%, 100%, 100%, 100%, 99%
pieces: 1, 1, 1, 1, 1
outcome: holds its shape, holds its shape, holds its shape, holds its shape, holds its shape


Cross cut from silicon, H58Si46, heated, 1.5 ps at each temperature

temperature (K)	bonds left from before heating	pieces	outcome
300	100%	1	holds its shape
700	100%	1	holds its shape
1100	100%	1	bends but holds
1600	100%	1	holds its shape
2200	100%	1	holds its shape


Giraffe cut from silicon carbide, C24H68Si27, heated, 1.5 ps at each temperature

| temperature (K) | bonds left from before heating | pieces | outcome |
| --- | --- | --- | --- |
| 300 | 100% | 1 | holds its shape |
| 700 | 100% | 1 | holds its shape |
| 1100 | 100% | 1 | holds its shape |
| 1600 | 100% | 1 | holds its shape |
| 2200 | 100% | 1 | bends but holds |


Stick-man cut from different solids and heated, 1.5 ps at each temperature

cut from: gold, diamond, gold, silver, zinc sulfide, silver chloride, table salt, gold, silicon carbide, copper, silicon carbide, silicon carbide, diamond, gold, copper, magnesium oxide, silicon carbide, diamond, silicon, silver, gold, copper, silicon, calcium oxide, magnesium oxide, silicon, zinc sulfide, table salt, calcium oxide, lithium fluoride, zinc oxide, calcium oxide, cubic boron nitride, silver, potassium bromide, silicon carbide, magnesium oxide, table salt, silicon carbide, copper, table salt, silver, calcium oxide, table salt, table salt
atoms: Au30, C25H36, Au48, Ag30, Zn14S14, Ag26Cl26, Na20Cl20, Au38, C19H56Si17, Cu58, C27H62Si27, C16H40Si16, C30H44, Au48, Cu52, Mg28O28, C16H46Si16, C50H62, H78Si67, Ag36, Au36, Cu52, H50Si38, Ca24O24, Mg19O19, H64Si52, Zn12S12, Na21Cl21, Ca26O26, Li16F16, Zn14O14, Ca17O17, B9H30N9, Ag38, K14Br14, C13H36Si11, Mg20O20, Na16Cl16, C19H56Si17, Cu48, Na18Cl18, Ag38, Ca22O22, Na14Cl14, Na13Cl13
300 K: loses its shape without heat, holds its shape, loses its shape without heat, loses its shape without heat, loses its shape without heat, loses its shape without heat, bends but holds, loses its shape without heat, holds its shape, loses its shape without heat, holds its shape, holds its shape, holds its shape, loses its shape without heat, loses its shape without heat, bends but holds, holds its shape, holds its shape, holds its shape, loses its shape without heat, loses its shape without heat, loses its shape without heat, holds its shape, bends but holds, bends but holds, holds its shape, loses its shape without heat, bends but holds, bends but holds, loses its shape without heat, bends but holds, holds its shape, holds its shape, loses its shape without heat, loses its shape without heat, bends but holds, bends but holds, loses its shape without heat, holds its shape, loses its shape without heat, loses its shape without heat, loses its shape without heat, loses its shape without heat, loses its shape without heat, loses its shape without heat
700 K: loses its shape without heat, holds its shape, loses its shape without heat, loses its shape without heat, loses its shape without heat, loses its shape without heat, bends but holds, loses its shape without heat, holds its shape, loses its shape without heat, holds its shape, holds its shape, holds its shape, loses its shape without heat, loses its shape without heat, bends but holds, holds its shape, holds its shape, holds its shape, loses its shape without heat, loses its shape without heat, loses its shape without heat, holds its shape, bends but holds, bends but holds, holds its shape, loses its shape without heat, bends but holds, bends but holds, loses its shape without heat, bends but holds, bends but holds, holds its shape, loses its shape without heat, loses its shape without heat, holds its shape, bends but holds, loses its shape without heat, holds its shape, loses its shape without heat, loses its shape without heat, loses its shape without heat, loses its shape without heat, loses its shape without heat, loses its shape without heat
1100 K: loses its shape without heat, holds its shape, loses its shape without heat, loses its shape without heat, loses its shape without heat, loses its shape without heat, rearranges, loses its shape without heat, holds its shape, loses its shape without heat, holds its shape, holds its shape, holds its shape, loses its shape without heat, loses its shape without heat, bends but holds, bends but holds, holds its shape, holds its shape, loses its shape without heat, loses its shape without heat, loses its shape without heat, holds its shape, rearranges, rearranges, holds its shape, loses its shape without heat, rearranges, bends but holds, loses its shape without heat, bends but holds, holds its shape, bends but holds, loses its shape without heat, loses its shape without heat, holds its shape, bends but holds, loses its shape without heat, holds its shape, loses its shape without heat, loses its shape without heat, loses its shape without heat, loses its shape without heat, loses its shape without heat, loses its shape without heat
1600 K: loses its shape without heat, holds its shape, loses its shape without heat, loses its shape without heat, loses its shape without heat, loses its shape without heat, loses its order, loses its shape without heat, holds its shape, loses its shape without heat, holds its shape, holds its shape, bends but holds, loses its shape without heat, loses its shape without heat, rearranges, holds its shape, holds its shape, holds its shape, loses its shape without heat, loses its shape without heat, loses its shape without heat, holds its shape, rearranges, rearranges, holds its shape, loses its shape without heat, loses its order, bends but holds, loses its shape without heat, rearranges, bends but holds, breaks up, loses its shape without heat, loses its shape without heat, holds its shape, rearranges, loses its shape without heat, holds its shape, loses its shape without heat, loses its shape without heat, loses its shape without heat, loses its shape without heat, loses its shape without heat, loses its shape without heat
2200 K: loses its shape without heat, holds its shape, loses its shape without heat, loses its shape without heat, loses its shape without heat, loses its shape without heat, loses its order and sheds a piece, loses its shape without heat, bends but holds, loses its shape without heat, holds its shape, holds its shape, holds its shape, loses its shape without heat, loses its shape without heat, rearranges, holds its shape, holds its shape, holds its shape, loses its shape without heat, loses its shape without heat, loses its shape without heat, holds its shape, loses its order, loses a piece, holds its shape, loses its shape without heat, loses its order and sheds a piece, bends but holds, loses its shape without heat, rearranges, bends but holds, breaks up, loses its shape without heat, loses its shape without heat, holds its shape, loses its order and draws into a ball, loses its shape without heat, bends but holds, loses its shape without heat, loses its shape without heat, loses its shape without heat, loses its shape without heat, loses its shape without heat, loses its shape without heat